Molecules relaxed and distorted: calculated positions (nm); atoms in the order of the SMILES, hydrogens last

C/N=C(\C)Cc1ccncc1

Relaxed:
23
positions
C -0.3216 0.0009 -0.1021
N -0.1912 -0.0612 -0.1198
C -0.0887 0.0133 -0.1068
C -0.0925 0.1603 -0.0743
C 0.0473 -0.0501 -0.1220
C 0.1199 -0.0532 0.0101
C 0.0695 -0.1280 0.1164
C 0.1376 -0.1279 0.2373
N 0.2500 -0.0591 0.2596
C 0.2974 0.0123 0.1576
C 0.2368 0.0185 0.0325
H -0.3340 0.0387 -0.0003
H -0.3989 -0.0730 -0.1206
H -0.3364 0.0846 -0.1707
H -0.1435 0.2153 -0.1536
H 0.0077 0.2009 -0.0628
H -0.1475 0.1783 0.0180
H 0.0331 -0.1512 -0.1597
H 0.1064 0.0065 -0.1944
H -0.0214 -0.1854 0.1045
H 0.1002 -0.1859 0.3207
H 0.3887 0.0675 0.1765
H 0.2811 0.0780 -0.0462

115.7 kJ/mol higher:
23
positions
C -0.3249 0.0008 -0.0983
N -0.2006 -0.0558 -0.1187
C -0.0878 0.0148 -0.1031
C -0.0907 0.1622 -0.0733
C 0.0500 -0.0472 -0.1196
C 0.1181 -0.0552 0.0035
C 0.0708 -0.1270 0.1119
C 0.1389 -0.1298 0.2385
N 0.2576 -0.0599 0.2598
C 0.2993 0.0087 0.1548
C 0.2356 0.0240 0.0352
H -0.3366 0.0365 -0.0051
H -0.3987 -0.0668 -0.1228
H -0.3355 0.0789 -0.1677
H -0.1416 0.2164 -0.1483
H 0.0087 0.2034 -0.0651
H -0.1470 0.1762 0.0165
H 0.0359 -0.1454 -0.1642
H 0.1138 0.0044 -0.1991
H -0.0201 -0.1877 0.1081
H 0.0961 -0.1850 0.3222
H 0.3925 0.0617 0.1706
H 0.2788 0.0779 -0.0509

C=C(/C=C/[C@H]1CO1)[S@@](C)=O

Relaxed:
20
positions
C -0.0309 0.2178 -0.1460
C -0.0473 0.1162 -0.0608
C 0.0445 0.0038 -0.0481
C 0.0208 -0.1088 0.0204
C 0.1172 -0.2209 0.0255
C 0.1469 -0.3013 -0.0938
O 0.2394 -0.2037 -0.0454
S -0.1986 0.1173 0.0367
C -0.1196 0.1643 0.1916
O -0.2776 0.2349 -0.0062
H -0.1057 0.2956 -0.1524
H 0.0562 0.2221 -0.2099
H 0.1391 0.0132 -0.1005
H -0.0721 -0.1237 0.0741
H 0.1285 -0.2693 0.1219
H 0.1788 -0.4040 -0.0828
H 0.0977 -0.2749 -0.1865
H -0.0438 0.0909 0.2184
H -0.1979 0.1679 0.2669
H -0.0756 0.2627 0.1771

756.9 kJ/mol higher:
20
positions
C -0.0141 0.2251 -0.1292
C -0.0649 0.1057 -0.0541
C 0.0255 0.0140 -0.0508
C 0.0048 -0.1028 0.0184
C 0.1328 -0.2071 0.0304
C 0.1383 -0.2939 -0.0970
O 0.2308 -0.2025 -0.0377
S -0.1885 0.1172 0.0384
C -0.1200 0.1650 0.1759
O -0.2754 0.2497 -0.0135
H -0.1061 0.2886 -0.1367
H 0.0668 0.2235 -0.2215
H 0.1272 -0.0102 -0.0959
H -0.0695 -0.1152 0.0729
H 0.1464 -0.2744 0.1210
H 0.1725 -0.3947 -0.0960
H 0.0877 -0.2730 -0.1975
H -0.0280 0.0994 0.2198
H -0.2077 0.1504 0.2653
H -0.0744 0.2536 0.1787

CC(=O)[C@](O)(C#N)Cc1ccc([N+](=O)[O-])cc1

259.2 kJ/mol higher:
27
positions
C -0.2793 -0.0710 0.0755
C -0.2130 0.0461 -0.0161
O -0.2061 0.1594 0.0246
C -0.1605 0.0051 -0.1589
O -0.1191 0.1160 -0.2173
C -0.2719 -0.0705 -0.2292
N -0.3446 -0.1294 -0.2910
C -0.0401 -0.0956 -0.1435
C 0.0633 -0.0422 -0.0414
C 0.1591 0.0697 -0.0850
C 0.2483 0.1100 0.0004
C 0.2578 0.0615 0.1292
N 0.3607 0.1099 0.2144
O 0.4339 0.2009 0.1783
O 0.3600 0.0537 0.3279
C 0.1735 -0.0560 0.1713
C 0.0780 -0.1017 0.0830
H -0.3725 -0.0865 0.0172
H -0.3049 -0.0186 0.1686
H -0.2097 -0.1462 0.0742
H -0.1419 0.1857 -0.1569
H -0.0719 -0.1929 -0.1038
H -0.0045 -0.1124 -0.2289
H 0.1326 0.1042 -0.1797
H 0.3069 0.1875 -0.0347
H 0.1852 -0.0877 0.2651
H 0.0184 -0.1791 0.1097

Relaxed:
27
positions
C -0.2814 -0.0636 0.0738
C -0.2180 0.0409 -0.0124
O -0.2092 0.1573 0.0186
C -0.1618 0.0002 -0.1510
O -0.1220 0.1150 -0.2193
C -0.2692 -0.0690 -0.2255
N -0.3534 -0.1268 -0.2797
C -0.0422 -0.0969 -0.1368
C 0.0642 -0.0441 -0.0448
C 0.1470 0.0612 -0.0847
C 0.2434 0.1119 0.0013
C 0.2560 0.0558 0.1274
N 0.3581 0.1088 0.2188
O 0.4276 0.2008 0.1787
O 0.3669 0.0574 0.3294
C 0.1766 -0.0493 0.1699
C 0.0806 -0.0987 0.0826
H -0.3755 -0.0946 0.0280
H -0.3001 -0.0225 0.1724
H -0.2184 -0.1521 0.0811
H -0.1411 0.1887 -0.1592
H -0.0783 -0.1937 -0.1020
H -0.0031 -0.1108 -0.2375
H 0.1354 0.1034 -0.1834
H 0.3082 0.1931 -0.0277
H 0.1908 -0.0908 0.2684
H 0.0189 -0.1819 0.1138